Computed conformers of N#CC[C@@H](O)CBr (gas phase, atoms numbered as in the SMILES, hydrogens last, from a machine-learned potential, ±0.004 eV)

conformer: shape, relative energy (eV)
- 1: C2-C3-C4-O5 174°; C3-C4-O5-H11 77°; C3-C4-C6-Br7 -65°, 0.000
- 2: C2-C3-C4-O5 177°; C3-C4-O5-H11 176°; C3-C4-C6-Br7 -179°, 0.006
- 3: C2-C3-C4-O5 -68°; C3-C4-O5-H11 173°; C3-C4-C6-Br7 178°, 0.039
- 4: C2-C3-C4-O5 59°; C3-C4-O5-H11 -62°; C3-C4-C6-Br7 65°, 0.043
- 5: C2-C3-C4-O5 67°; C3-C4-O5-H11 -179°; C3-C4-C6-Br7 -180°, 0.071